# Calculated effects of one substituent (gas phase, 298.15 K, ±1.9 kJ/mol)

## Bond dissociation enthalpy

substituent      molecule                product                         bond dissociation enthalpy (kJ/mol)
acetoxy          CC(=O)Oc1cnccc1Br       CC(=O)Oc1cnc[c]c1Br + [H]       478
nitro            O=[N+]([O-])c1cnccc1Br  O=[N+]([O-])c1cnc[c]c1Br + [H]  480
hydroxymethyl    OCc1cnccc1Br            OCc1cnc[c]c1Br + [H]            478
phenyl           Brc1ccncc1-c1ccccc1     Brc1[c]cncc1-c1ccccc1 + [H]     478
formyl           O=Cc1cnccc1Br           O=Cc1cnc[c]c1Br + [H]           480
isopropyl        CC(C)c1cnccc1Br         CC(C)c1cnc[c]c1Br + [H]         477
vinyl            C=Cc1cnccc1Br           C=Cc1cnc[c]c1Br + [H]           478
methoxycarbonyl  COC(=O)c1cnccc1Br       COC(=O)c1cnc[c]c1Br + [H]       479
methoxy          COc1cnccc1Br            COc1cnc[c]c1Br + [H]            476
methylsulfonyl   CS(=O)(=O)c1cnccc1Br    CS(=O)(=O)c1cnc[c]c1Br + [H]    480
methyl           Cc1cnccc1Br             Cc1cnc[c]c1Br + [H]             478
methylthio       CSc1cnccc1Br            CSc1cnc[c]c1Br + [H]            476
amino            Nc1cnccc1Br             Nc1cnc[c]c1Br + [H]             476
bromo            Brc1ccncc1Br            Brc1[c]cncc1Br + [H]            477
carbamoyl        NC(=O)c1cnccc1Br        NC(=O)c1cnc[c]c1Br + [H]        478
chloro           Clc1cnccc1Br            Clc1cnc[c]c1Br + [H]            478
aminomethyl      NCc1cnccc1Br            NCc1cnc[c]c1Br + [H]            478
tert-butyl       CC(C)(C)c1cnccc1Br      CC(C)(C)c1cnc[c]c1Br + [H]      475
mercapto         Sc1cnccc1Br             Sc1cnc[c]c1Br + [H]             477
ethyl            CCc1cnccc1Br            CCc1cnc[c]c1Br + [H]            477

substituent       molecule              product                     bond dissociation enthalpy (kJ/mol)
ethynyl           C#CCCC(Br)Br          C#CCC[CH]Br + [Br]          278
trifluoromethoxy  FC(F)(F)OCCC(Br)Br    FC(F)(F)OCC[CH]Br + [Br]    276
4-aminophenyl     Nc1ccc(CCC(Br)Br)cc1  Nc1ccc(CC[CH]Br)cc1 + [Br]  279
carboxymethyl     O=C(O)CCCC(Br)Br      O=C(O)CCC[CH]Br + [Br]      276
fluoro            FCCC(Br)Br            FCC[CH]Br + [Br]            276
bromo             BrCCC(Br)Br           Br[CH]CCBr + [Br]           277
allyl             C=CCCCC(Br)Br         C=CCCC[CH]Br + [Br]         276
H                 CCC(Br)Br             CC[CH]Br + [Br]             277

## Proton affinity

substituent        molecule             product                  proton affinity (kJ/mol)
trimethylsilyl     C[Si](C)(C)C1CC1=O   C[Si](C)(C)C1CC1=[OH+]   827
nitro              O=C1CC1[N+](=O)[O-]  O=[N+]([O-])C1CC1=[OH+]  707
methoxycarbonyl    COC(=O)C1CC1=O       COC(=O)C1CC1=[OH+]       765
dihydroxyboryl     O=C1CC1B(O)O         OB(O)C1CC1=[OH+]         801
carboxymethyl      O=C(O)CC1CC1=O       O=C(O)CC1CC1=[OH+]       837
methylsulfonyl     CS(=O)(=O)C1CC1=O    CS(=O)(=O)C1CC1=[OH+]    753
silyl              O=C1CC1[SiH3]        [OH+]=C1CC1[SiH3]        794
acetyl             CC(=O)C1CC1=O        CC(=O)C1CC1=[OH+]        773
H                  O=C1CC1              [OH+]=C1CC1              770
trifluoromethyl    O=C1CC1C(F)(F)F      [OH+]=C1CC1C(F)(F)F      727
dimethylphosphino  CP(C)C1CC1=O         CP(C)C1CC1=[OH+]         804
formyl             O=CC1CC1=O           O=CC1CC1=[OH+]           753
methoxymethyl      COCC1CC1=O           COCC1CC1=[OH+]           805
carbamoyl          NC(=O)C1CC1=O        NC(=O)C1CC1=[OH+]        776
difluoromethyl     O=C1CC1C(F)F         [OH+]=C1CC1C(F)F         751